Vibrations, computed (gas phase, harmonic)

CC(=O)N[C@@H]1C[N@]1[S@@](C)=O, C5H10N2O2S

Vibrational wavenumbers, cm⁻¹: 27, 48, 83, 107, 158, 184, 228, 230, 296, 357, 389, 417, 458, 561, 581, 624, 643, 653, 710, 827, 866, 952, 958, 977, 1008, 1048, 1064, 1086, 1103, 1134, 1172, 1208, 1283, 1294, 1334, 1382, 1412, 1458, 1465, 1479, 1496, 1503, 1575, 1759, 3054, 3057, 3120, 3128, 3168, 3168, 3171, 3215, 3225, 3560
Zero-point energy: 99.3 kcal/mol
Entropy at 298.15 K (vibrations below 60 cm^-1 counted as 60): 439.4 J/(mol K)
Rotational constants (GHz): 1.819, 0.831, 0.737

CC(=O)N[C@@H]1CN1c1ccc(C(F)(F)F)cc1, C11H11F3N2O

Vibrational wavenumbers, cm⁻¹: 6, 14, 38, 40, 53, 76, 109, 144, 181, 189, 229, 299, 339, 378, 402, 408, 415, 435, 461, 507, 524, 585, 591, 610, 628, 638, 651, 738, 756, 799, 841, 860, 879, 941, 970, 975, 986, 1009, 1025, 1032, 1060, 1082, 1091, 1116, 1130, 1157, 1174, 1181, 1199, 1204, 1240, 1269, 1327, 1339, 1342, 1358, 1403, 1430, 1449, 1480, 1493, 1508, 1546, 1562, 1631, 1666, 1751, 3059, 3122, 3141, 3155, 3178, 3191, 3193, 3211, 3213, 3227, 3653
Zero-point energy: 131.9 kcal/mol
Entropy at 298.15 K (vibrations below 60 cm^-1 counted as 60): 540.7 J/(mol K)
Rotational constants (GHz): 1.392, 0.161, 0.154

CC(=O)NN1CC1, C4H8N2O

Vibrational wavenumbers, cm⁻¹: 69, 104, 143, 180, 362, 398, 471, 555, 618, 634, 773, 844, 865, 956, 992, 1052, 1058, 1078, 1117, 1128, 1191, 1204, 1264, 1298, 1402, 1476, 1482, 1494, 1506, 1518, 1770, 3055, 3132, 3146, 3163, 3164, 3244, 3263, 3598
Zero-point energy: 78.3 kcal/mol
Entropy at 298.15 K (vibrations below 60 cm^-1 counted as 60): 356.5 J/(mol K)
Rotational constants (GHz): 6.715, 1.770, 1.500

CC(=O)N[N@@]1C[C@@H]1Br, C4H7BrN2O

Vibrational wavenumbers, cm⁻¹: 55, 88, 93, 184, 214, 260, 318, 391, 425, 469, 622, 650, 666, 810, 896, 956, 989, 1014, 1058, 1080, 1105, 1130, 1194, 1238, 1284, 1364, 1408, 1476, 1479, 1496, 1529, 1744, 3061, 3147, 3149, 3151, 3238, 3256, 3670
Zero-point energy: 72.0 kcal/mol
Entropy at 298.15 K (vibrations below 60 cm^-1 counted as 60): 398.2 J/(mol K)
Rotational constants (GHz): 4.296, 0.564, 0.559